## Isomers, calculated (gas phase, 298.15 K)

### C5H8FNOS (±0.008 eV)

isomer: relative enthalpy (eV)
C[S@@](=O)/N=C/C=C/CF: 0.000
C[S@@](=O)/N=C/C=C\CF: 0.107
C[S@@](=O)/N=C\C=C\CF: 0.219
C[S@@](=O)/N=C\C=C/CF: 0.345

### C9H17N5S (±0.03 eV)

NN[C@@H](Cc1nncs1)[C@H]1CCCNC1: 0.000
CN[C@@]1([C@@H](Nc2ccn[nH]2)SC)C[C@@H]1N: 0.067

### C7H10O3S (±0.009 eV)

COC(=O)C/C=C/C(=O)CS: 0.000
COC(=O)C/C=C\C(=O)CS: 0.007

### C14H26FN2OP (±0.013 eV)

CP(C)[C@@H]1CC[C@@H](NC(=O)CF)N[C@H]2CCCC[C@H]21: 0.000
CP(C)[C@@H]1CC[C@@H](NC(=O)CF)N[C@@H]2CCCC[C@H]12: 0.053
CP(C)[C@@H]1CC[C@@H](NC(=O)CF)N[C@@H]2CCCC[C@@H]12: 0.056
CP(C)[C@@H]1CC[C@H](NC(=O)CF)N[C@H]2CCCC[C@@H]21: 0.158

### C11H15N3 (±0.03 eV)

CC(C)(C)n1cc2c(N)cccc2n1: 0.000
c1nnc2c(n1)[C@@H]1CCCC[C@H]1CC2: 0.422
c1ncc2c(n1)CC[C@@H]1NC[C@H]1CC2: 0.781
C(=N\c1ccccc1)/C1CNCNC1: 0.783
CCc1ccc2n[nH]c(N(C)C)c2c1: 0.812
c1cc(/N=N/C2CCCCC2)ccn1: 1.100
c1nnnc2c1C[C@@H]1CCCC[C@H]1C2: 1.117
CN(C)[C@@H]1CCc2nc3c(nc21)CC3: 1.584

### C8H8N8O3S2 (±0.013 eV)

CC(=O)ON(C(N)=O)/C(=N/c1nnsn1)c1nnsc1C: 0.000
CC(=O)ON(C(N)=O)/C(=N\c1nnsn1)c1nnsc1C: 0.198

### C7H10N4O4S (±0.011 eV)

NS(=O)(=O)c1ccncc1N[C@@H](O)/C=N/O: 0.000
NS(=O)(=O)c1ccncc1N[C@@H](O)/C=N\O: 0.074

### C11H16 (±0.009 eV)

C#CC[C@@H](C=C)C[C@@H](C)C=C: 0.000
C#CC[C@@H](C=C)C[C@H](C)C=C: 0.037